**Conformers (computed, isolated molecules, atoms numbered as in the SMILES, hydrogens last, machine-learned potential, ±0.004 eV)**

CC(C)/C=C/[C@@H]1C[C@H]1CO

conformer	shape	energy above the lowest (eV)
1	C1-C2-C4-C5 118°; C4-C5-C6-C7 95°; C7-C8-C9-O10 153°; C8-C9-O10-H26 -50°	0.000
2	C1-C2-C4-C5 120°; C4-C5-C6-C7 -20°; C7-C8-C9-O10 152°; C8-C9-O10-H26 -51°	0.003
3	C1-C2-C4-C5 120°; C4-C5-C6-C7 -22°; C7-C8-C9-O10 -83°; C8-C9-O10-H26 50°	0.005
4	C1-C2-C4-C5 117°; C4-C5-C6-C7 92°; C7-C8-C9-O10 -83°; C8-C9-O10-H26 50°	0.010
5	C1-C2-C4-C5 120°; C4-C5-C6-C7 34°; C7-C8-C9-O10 -76°; C8-C9-O10-H26 -59°	0.076

CC(C)/C=C\[C@@H]1C[C@H]1CO

conformer	shape	energy above the lowest (eV)
1	C1-C2-C4-C5 134°; C4-C5-C6-C7 -147°; C7-C8-C9-O10 152°; C8-C9-O10-H26 -49°	0.000
2	C1-C2-C4-C5 123°; C4-C5-C6-C7 146°; C7-C8-C9-O10 -83°; C8-C9-O10-H26 50°	0.069
3	C1-C2-C4-C5 127°; C4-C5-C6-C7 155°; C7-C8-C9-O10 145°; C8-C9-O10-H26 58°	0.077
4	C1-C2-C4-C5 117°; C4-C5-C6-C7 -75°; C7-C8-C9-O10 -84°; C8-C9-O10-H26 51°	0.078
5	C1-C2-C4-C5 124°; C4-C5-C6-C7 148°; C7-C8-C9-O10 -77°; C8-C9-O10-H26 -57°	0.111

CC(C)/C=C/[C@@H]1C[C@H]1Cc1ccccc1

conformer	shape	energy above the lowest (eV)
1	C1-C2-C4-C5 117°; C4-C5-C6-C7 -148°; C7-C8-C9-C10 153°; C8-C9-C10-C11 83°	0.000
2	C1-C2-C4-C5 121°; C4-C5-C6-C7 -143°; C7-C8-C9-C10 159°; C8-C9-C10-C11 97°	0.001
3	C1-C2-C4-C5 2°; C4-C5-C6-C7 -146°; C7-C8-C9-C10 -84°; C8-C9-C10-C11 96°	0.017
4	C1-C2-C4-C5 -118°; C4-C5-C6-C7 99°; C7-C8-C9-C10 162°; C8-C9-C10-C11 132°	0.033
5	C1-C2-C4-C5 119°; C4-C5-C6-C7 102°; C7-C8-C9-C10 155°; C8-C9-C10-C11 -91°	0.035

CC(C)/C=C\[C@@H]1C[C@@H]1Cc1ccccc1

conformer	shape	energy above the lowest (eV)
1	C1-C2-C4-C5 -116°; C4-C5-C6-C7 -175°; C7-C8-C9-C10 -149°; C8-C9-C10-C11 -54°	0.000
2	C1-C2-C4-C5 121°; C4-C5-C6-C7 -169°; C7-C8-C9-C10 -155°; C8-C9-C10-C11 112°	0.002
3	C1-C2-C4-C5 -133°; C4-C5-C6-C7 -168°; C7-C8-C9-C10 -161°; C8-C9-C10-C11 95°	0.005
4	C1-C2-C4-C5 -106°; C4-C5-C6-C7 -151°; C7-C8-C9-C10 93°; C8-C9-C10-C11 99°	0.045
5	C1-C2-C4-C5 116°; C4-C5-C6-C7 -49°; C7-C8-C9-C10 -160°; C8-C9-C10-C11 -68°	0.072